Computed conformers of C=C(C)C[C@H](C#N)S(C)(=O)=O (gas phase, atoms numbered as in the SMILES, hydrogens last, machine-learned potential, ±0.4 kJ/mol)

conformer: shape | energy above the lowest (kJ/mol)
1: C1-C2-C4-C5 106°; C2-C4-C5-C6 -66°; C4-C5-S8-C9 175° | 0.00
2: C1-C2-C4-C5 -3°; C2-C4-C5-C6 -69°; C4-C5-S8-C9 175° | 1.04
3: C1-C2-C4-C5 110°; C2-C4-C5-C6 -66°; C4-C5-S8-C9 71° | 1.91
4: C1-C2-C4-C5 109°; C2-C4-C5-C6 61°; C4-C5-S8-C9 82° | 3.35
5: C1-C2-C4-C5 -75°; C2-C4-C5-C6 62°; C4-C5-S8-C9 82° | 6.01